Proton affinities (computed, gas phase, 298.15 K, ±2 kJ/mol):

CC(C)C1CCCCS1

ion formed: atom; proton affinity (kJ/mol)
CC(C)C1CCCC[SH+]1: S; 876.8

CC(C)C1CCCSC1

CC(C)C1CCC[SH+]C1: S; 867.7

CC(C)C1CCNC1C

CC(C)C1CC[NH2+]C1C: N; 968.6

CC(C)C1CCOCO1

CC(C)C1CCOC[OH+]1: O; 829.8
CC(C)C1CC[OH+]CO1: O; 821.1

CC(C)C1CCS1

CC(C)C1CC[SH+]1: S; 855.0

CC(C)C1CCSCN1

CC(C)C1CCSC[NH2+]1: N; 944.3
CC(C)C1CC[SH+]CN1: S; 870.2

CC(C)C1CNC1

CC(C)C1C[NH2+]C1: N; 953.6

CC(C)C1CNC1CN

CC(C)C1C[NH2+]C1CN: N; 992.6
CC(C)C1CNC1C[NH3+]: N; 964.5